Conformers of CC(=O)C[C@H](N)CC=O (computed, gas phase, atoms numbered as in the SMILES, hydrogens last, ±0.4 kJ/mol)

conformer	shape	relative energy (kJ/mol)
1	C1-C2-C4-C5 176°; C2-C4-C5-N6 -65°; C4-C5-N6-H16 -54°; C4-C5-C7-C8 66°; C5-C7-C8-O9 -1°	0.0
2	C1-C2-C4-C5 -179°; C2-C4-C5-N6 62°; C4-C5-N6-H16 171°; C4-C5-C7-C8 -66°; C5-C7-C8-O9 0°	1.6
3	C1-C2-C4-C5 -97°; C2-C4-C5-N6 63°; C4-C5-N6-H16 175°; C4-C5-C7-C8 -172°; C5-C7-C8-O9 -3°; hydrogen bond N6-H···O9 2.29 Å	2.7
4	C1-C2-C4-C5 180°; C2-C4-C5-N6 -66°; C4-C5-N6-H16 65°; C4-C5-C7-C8 59°; C5-C7-C8-O9 -111°; hydrogen bond N6-H···O3 2.28 Å	3.4
5	C1-C2-C4-C5 -180°; C2-C4-C5-N6 -65°; C4-C5-N6-H16 -59°; C4-C5-C7-C8 -68°; C5-C7-C8-O9 108°	6.2